**Geometry (computed, isolated molecules, Å, at the energy minimum)**

25
C9H13NO2
H 1.0174 2.1401 0.3767
H -1.1199 -1.4929 -0.0243
H -2.8846 -0.5425 1.0397
H 0.5069 -1.8184 0.5432
H -3.4555 1.0757 0.8562
O 2.7554 0.0939 -1.0908
C 0.3874 -0.2686 -0.9544
C 1.6225 1.2758 0.6549
C -0.3693 -0.0869 1.4703
H 1.3236 -1.9110 -2.0762
H -1.0381 -0.3810 -3.2963
C -0.2528 -1.1209 -3.2080
O -1.2643 2.1482 1.2535
H -0.2988 0.5499 -1.1986
C 0.9529 0.5770 1.8446
H 1.6222 -0.1964 2.2272
H 2.6253 1.6121 0.9087
C -0.1829 -1.0172 0.2658
C 0.5320 -1.1738 -2.1338
C -1.4602 0.9483 1.2178
N -2.6878 0.4333 0.9307
C 1.7117 0.3559 -0.5346
H -0.1245 -1.8094 -4.0305
H -0.7097 -0.6913 2.3167
H 0.7913 1.3003 2.6416
SMILES: C=C[C@H]1C[C@H](C(N)=O)CCC1=O

25
C9H13NO2
H -0.3745 1.7280 0.1093
C 0.9195 -1.1432 -1.2516
C -0.3928 0.6773 -0.1835
H -1.2277 0.5493 -0.8763
C 1.1477 1.2042 -2.0936
H -1.0499 0.8800 3.3568
O -3.0215 -0.0537 1.0753
H 1.4983 -1.9787 0.6116
H 2.7613 2.3294 -1.3378
C 0.9287 0.3370 -0.8969
H 0.6320 -3.0917 -0.4576
H 1.7464 0.4887 -0.1826
H -0.7888 -2.3259 1.4938
N -1.9167 0.7186 2.8843
O 1.0693 -1.5440 -2.3835
C -0.6336 -0.2176 1.0338
C -0.6399 -1.6880 0.6218
H 0.4848 1.0344 -2.9333
C 2.0783 2.1535 -2.1592
C 0.6613 -2.0696 -0.0873
H -1.4896 -1.8489 -0.0430
H -2.7779 0.9914 3.3216
C -1.9705 0.1455 1.6535
H 2.1873 2.7747 -3.0361
H 0.1686 -0.0508 1.7605
SMILES: C=C[C@H]1C[C@@H](C(N)=O)CCC1=O